**Reaction energies (computed, gas phase, 298.15 K, ±3 kJ/mol)**

reaction: type, heat of reaction (kJ/mol), ΔG (kJ/mol)
CC(C=O)c1ccc(C#N)cc1 + NO (hydroxylamine) = CC(C=NO)c1ccc(C#N)cc1 + O (water): oxime formation, -54, -47
C=CCCc1ccc(C#N)cc1 + O (water) = CC(O)CCc1ccc(C#N)cc1: addition of water to the C=C bond, -56, -8
C=CN(C)Cc1ccncc1 + ClCl (chlorine) = C=CN(CCl)Cc1ccncc1 + Cl (hydrogen chloride): chlorination of a saturated carbon, -135, -133
CC(=O)c1nc(C=O)co1 + O[N+](=O)[O-] (nitric acid) = CC(=O)c1nc(C=O)c([N+](=O)[O-])o1 + O (water): nitration of the aromatic ring with nitric acid, -69, -64
CC(=O)Oc1cccc2cc(F)[nH]c12 + C (methane) = CC (ethane) + O=COc1cccc2cc(F)[nH]c12: exchange of groups with methane, 43, 43
O=CC(O)C(=O)OCc1ccccc1 + O (water) = O=C(OCc1ccccc1)C(O)C(O)O: hydration of the carbonyl group, -45, 4
CC#CCC(=O)OO + C (methane) = CC#CC + CC(=O)OO (peracetic acid): exchange of groups with methane, -7, -14
CC(C)C1CCCC(CN)N1 + C (methane) = CC (ethane) + CCC1CCCC(CN)N1: exchange of groups with methane, 15, 10
C=C(CC(C)=O)C1CC1 + O (water) = CC(=O)CC(C)(O)C1CC1: addition of water to the C=C bond, -65, -13
COCOc1cccc(C(N)=O)c1 + ClCl (chlorine) = NC(=O)c1cccc(OCOCCl)c1 + Cl (hydrogen chloride): chlorination of a saturated carbon, -131, -127
NC(=O)c1cccnc1O + ClCl (chlorine) = NC(=O)c1cc(Cl)cnc1O + Cl (hydrogen chloride): chlorination of the aromatic ring, -114, -112
C=CC(O)C(=O)OCc1ccccc1 + Br (hydrogen bromide) = CC(Br)C(O)C(=O)OCc1ccccc1: addition of hydrogen bromide to the C=C bond, -84, -38